# Computed reaction energies (isolated molecules, 298.15 K, machine-learned potential, ±0.016 eV)

reaction: ΔH (eV)
methylamine (CN) + chlorine (ClCl) ⇌ NCCl + hydrogen chloride (Cl): -1.493